**Calculated acidities (isolated molecules, 298.15 K, ±2 kJ/mol)**

CN(C)C1CCc2n[nH]c(C(F)F)c21:

ion formed: atom, deprotonation enthalpy (kJ/mol)
CN(C)C1CCc2n[n-]c(C(F)F)c21: N, 1427

CN(C)C1CNC1:

CN(C)C1C[N-]C1: N, 1646

CN(C)C1CSC2CCNC21:

CN(C)C1CSC2CC[N-]C21: N, 1598

CN(C)C1CSCC(C(=O)NC2CCCC2)C1:

CN(C)C1CSCC(C(=O)[N-]C2CCCC2)C1: N, 1471
CN(C)C1CSC[C-](C(=O)NC2CCCC2)C1: C, 1541

CN(C)C1Cc2c(sc(Cl)c2S)CN1:

CN(C)C1Cc2c(sc(Cl)c2[S-])CN1: S, 1391
CN(C)C1Cc2c(sc(Cl)c2S)C[N-]1: N, 1560